Proton affinities of CC(C)c1cnc(C(F)(F)F)nc1 (computed, gas phase, 298.15 K, from a machine-learned potential, ±0.6 kcal/mol)

ion formed: atom; proton affinity (kcal/mol)
- CC(C)c1cnc(C(F)(F)F)[nH+]c1: N; 209.5